Tautomers, calculated (isolated molecules, 298.15 K, ±0.5 kcal/mol):

tautomer A: tautomer B, ΔH (A to B) (kcal/mol), ΔG (A to B) (kcal/mol)
[N-]=[N+]=CC=CCC(N)=O: [N-]=[NH+]C=CC=CC(N)=O, 29.3, 28.6
[N-]=[N+]=CC=CCC(N)=O: [N-]=[N+]=CC=CCC(=N)O, 11.0, 11.4
[N-]=[N+]=CC=CCC(N)=O: [N-]=[NH+]C=CC=CC(=N)O, 42.4, 42.8
[N-]=[N+]=CC=CCC(N)=O: [N-]=[N+]=CC=CC=C(N)O, 18.4, 18.2
C#CC(C=O)C=CO: C#CC(C=O)CC=O, -9.0, -9.4
C#CC(C=O)C=CO: C#CC(=CO)CC=O, -6.5, -6.0
C#CC(C=O)C=CO: C#CC(C=CO)=CO, -3.4, -2.9
C#CC(C=O)C=Cc1ccccc1: C#CC(C=Cc1ccccc1)=CO, -4.3, -3.6
C#CC=CCC=O: C#CC=CC=CO, 2.6, 3.0
C#CCC(C=C)C=O: C#CCC(C=C)=CO, 3.7, 4.5
C#CCC(C=O)C=CC#N: C#CCC(C=CC#N)=CO, 2.0, 2.3
C#CCC(C=O)C=CCC(=O)O: C#CCC(C=CCC(=O)O)=CO, 4.1, 4.9
C#CCC(C=O)C=CCC(=O)O: C#CCC(C=O)C=CC=C(O)O, 19.8, 19.7
C#CCC(C=O)C=CCC(=O)O: C#CCC(C=CC=C(O)O)=CO, 23.7, 23.8
C#CCC(C=O)C=CP(C)C: C#CCC(C=CP(C)C)=CO, 3.4, 3.8
C#CCC(C=O)C=Cc1ccc(C)cc1: C#CCC(C=Cc1ccc(C)cc1)=CO, 3.4, 4.0
C#CCC(C=O)C=Cc1ccco1: C#CCC(C=Cc1ccco1)=CO, 3.3, 3.8
C=C(C)C(C=O)C=CCC(=O)O: C=C(C)C(C=O)C=CC=C(O)O, 19.5, 20.5
C=C(C)C(C=O)C=CCC(=O)O: C=C(C)C(C=CC=C(O)O)=CO, 20.5, 20.8
C=C(C)C(C=O)C=CCC(=O)O: C=C(C)C(C=CCC(=O)O)=CO, 0.7, 1.4
C=C(C)C(C=O)C=CNC(C)=O: C=C(O)NC=CC(=CO)C(=C)C, 28.1, 28.5
C=C(C)C(C=O)C=CNC(C)=O: C=C(O)N=CCC(=CO)C(=C)C, 23.9, 25.5
C=C(C)C(C=O)C=CNC(C)=O: C=C(C)C(C=CNC(C)=O)=CO, 2.8, 2.5
C=C(C)C(C=O)C=CNC(C)=O: C=C(C)C(C=O)CC=NC(C)=O, 6.5, 6.1